## Bonds broken and formed (computed, isolated molecules, 298.15 K, bond dissociation enthalpies in kJ/mol, ±1.9 kJ/mol)

NC(=O)CC(=O)Cl + C (methane) -> CCC(=O)Cl + NC=O (formamide)
Broken: C-C in NC(=O)CC(=O)Cl 341, C-H in C (methane) 438
Formed: C-C in CCC(=O)Cl 362, C-H in NC=O (formamide) 393
ΔH = 779 - 755 = 24 kJ/mol